# Enthalpies of homolysis of CC(C)(C)C1CCCC(Cc2ccccc2)N1, computed (isolated molecules, 298.15 K, some bonds left out, ±0.6 kcal/mol)

bond: radicals formed | enthalpy of homolysis (kcal/mol)
C-C: CC(C)(C)C1CCC[CH]N1 + benzyl radical ([CH2]c1ccccc1) | 73.3
C-C: tert-butyl radical (C[C](C)C) + [CH]1CCCC(Cc2ccccc2)N1 | 79.2
C-C: methyl radical ([CH3]) + C[C](C)C1CCCC(Cc2ccccc2)N1 | 86.1
C-H: CC(C)(C)C1CCCC([CH]c2ccccc2)N1 + hydrogen atom ([H]) | 90.5
C-H: CC(C)(C)C1CCC[C](Cc2ccccc2)N1 + hydrogen atom ([H]) | 91.1
C-H: CC(C)(C)[C]1CCCC(Cc2ccccc2)N1 + hydrogen atom ([H]) | 91.4
N-H: CC(C)(C)C1CCCC(Cc2ccccc2)[N]1 + hydrogen atom ([H]) | 94.7
C-H: CC(C)(C)C1C[CH]CC(Cc2ccccc2)N1 + hydrogen atom ([H]) | 99.0
C-H: CC(C)(C)C1[CH]CCC(Cc2ccccc2)N1 + hydrogen atom ([H]) | 99.8
C-H: CC(C)(C)C1CC[CH]C(Cc2ccccc2)N1 + hydrogen atom ([H]) | 100.7
C-C: [CH2]C1CCCC(C(C)(C)C)N1 + phenyl radical ([c]1ccccc1) | 105.2
C-H: CC(C)(C)C1CCCC(Cc2c[c]ccc2)N1 + hydrogen atom ([H]) | 112.4
C-H: CC(C)(C)C1CCCC(Cc2[c]cccc2)N1 + hydrogen atom ([H]) | 112.4
C-H: CC(C)(C)C1CCCC(Cc2cc[c]cc2)N1 + hydrogen atom ([H]) | 112.8